# Geometry, calculated (gas phase, Å, at the energy minimum)

52
C17H28N3O3P
C -2.535 -1.538 -3.498
C -1.170 0.815 -1.240
H 1.613 2.487 -2.444
C 1.252 0.598 -1.821
H 0.599 1.712 -4.802
H -0.258 -0.995 -1.708
H -0.612 0.288 6.323
P -2.109 0.134 -4.141
H -0.913 -4.394 -3.580
N 1.461 1.583 -2.872
C 2.147 -0.123 4.137
H 1.934 -0.249 -1.934
H -1.328 0.577 -6.388
C 0.311 1.458 2.337
N 0.351 0.093 6.560
H 2.582 -1.145 2.268
H -0.550 1.109 1.767
H 0.437 2.515 2.108
H -0.505 0.342 4.003
H 2.193 1.045 6.574
H -3.656 -3.578 -2.411
H 2.429 1.333 1.880
H 1.995 2.023 4.324
C 1.548 0.690 1.865
H 0.852 2.171 6.389
H -2.716 -1.466 -2.421
H 0.227 -0.552 -4.006
O 1.376 0.244 0.493
C -0.186 0.048 -2.011
C -0.367 0.230 -3.528
H -0.523 2.083 4.229
C -1.743 -3.750 -3.326
C 1.495 1.183 -0.445
H 1.902 -0.933 4.823
H 0.389 0.018 7.567
H -1.093 -1.140 -5.987
H -3.470 -1.858 -3.968
H -2.846 -5.241 -2.400
H -0.412 2.389 -3.516
C 1.397 1.143 4.587
C -2.817 -4.200 -2.676
H -2.707 -0.516 -6.395
N -1.934 1.420 -0.616
O -1.507 -2.485 -3.760
C 0.072 1.254 3.839
H 3.222 0.054 4.210
C 1.218 1.178 6.101
C 1.788 -0.543 2.706
H 0.881 -1.150 2.701
C 0.292 1.588 -3.764
C -1.766 -0.289 -5.894
O 1.761 2.341 -0.242
SMILES: C=COC[P@](C)[C@H]1CN[C@@H](C(=O)O[C@@H]2CC[C@H](CN)CC2)[C@H]1C#N

52
C17H28N3O3P
H 3.734 1.808 -5.349
N 1.290 -2.304 -2.058
H -2.720 0.304 1.790
H -0.675 -1.796 4.493
H -3.521 0.081 6.064
H -2.981 -1.772 7.291
H -1.290 -2.366 2.068
H 2.090 3.584 -3.490
C -3.112 -0.879 3.556
N -2.512 -1.698 6.399
H 2.197 0.935 -5.506
N 2.136 0.766 0.516
C 1.608 2.660 -3.170
C 0.274 -1.451 -1.456
C -2.711 -0.747 2.089
C 0.289 2.992 -5.138
C -0.301 -0.588 2.760
C 1.172 3.720 -5.821
H 0.981 -0.185 -3.704
C -2.507 -0.306 5.946
O -0.991 -1.083 0.480
C 1.664 -0.111 -2.854
H -2.099 0.878 4.235
H -1.567 -2.025 6.547
C -0.015 -1.841 -0.021
H 1.290 2.808 -2.137
H -0.274 0.469 2.481
H -1.846 0.336 6.541
H 3.197 -1.337 -1.955
H -3.177 -1.933 3.835
H -3.414 -1.277 1.446
P 2.843 1.283 -3.149
H 0.692 -0.997 2.585
H -4.106 -0.452 3.705
H 3.685 0.073 -5.056
C -1.315 -1.292 1.880
C 3.126 1.002 -4.941
C -2.108 -0.191 4.478
C 2.346 -1.460 -2.634
C 0.782 0.008 -1.600
H 2.172 3.938 -5.482
H 2.711 -1.885 -3.569
C -0.703 -0.735 4.224
H 0.868 4.109 -6.779
H -0.695 2.785 -5.534
O 0.567 -2.714 0.570
H -0.670 -1.517 -2.004
C 1.548 0.437 -0.424
H 0.021 -0.221 4.859
H -0.043 0.704 -1.739
O 0.418 2.412 -3.918
H 1.651 -2.928 -1.348
SMILES: C=COC[P@](C)[C@H]1CN[C@@H](C(=O)O[C@@H]2CC[C@@H](CN)CC2)[C@H]1C#N

24
C9H11NO2S
S 1.544 3.017 2.118
C -1.257 -1.198 -1.582
H 4.444 -0.044 0.486
H 0.402 3.498 1.616
H 2.833 -0.437 -0.154
H -1.695 0.168 1.497
O 2.984 1.174 1.154
C -2.335 -2.072 -1.584
C -3.176 -2.144 -0.477
C -1.851 -0.472 0.639
C -1.002 -0.402 -0.466
H 3.710 0.974 -0.780
H -2.522 -2.693 -2.447
H -0.600 -1.113 -2.435
C 1.797 1.810 0.782
C -2.937 -1.340 0.631
H -4.019 -2.820 -0.481
H -3.598 -1.380 1.484
O 0.648 0.883 -1.594
C 3.516 0.372 0.109
N 0.686 0.910 0.674
H 1.899 2.304 -0.183
H 0.353 0.489 1.523
C 0.176 0.516 -0.532
SMILES: CO[C@H](S)NC(=O)c1ccccc1

37
C14H16N2O3S2
H 0.825 2.575 -0.953
O -1.212 2.971 -0.943
H 0.521 0.806 2.756
O -0.407 0.718 0.399
C -1.784 1.718 -1.237
H 0.112 2.987 -2.539
H -4.172 2.624 0.941
N -3.410 2.698 0.293
H -1.444 -0.382 -1.023
C 2.136 -2.077 1.927
H 2.087 -0.878 3.736
C 2.019 -3.242 -0.201
H -4.441 2.359 -2.567
C 3.384 -4.120 1.595
H -2.756 3.456 0.357
S 4.481 -5.405 2.098
C 1.631 -2.157 0.612
H 0.311 4.239 -1.293
C 1.722 -0.973 2.722
C 0.871 -0.050 2.199
H -0.030 0.498 -1.627
O -3.691 0.548 -0.366
H 3.398 -2.991 3.415
H -3.802 2.837 -4.152
C 0.088 3.192 -1.468
H -3.256 3.691 -2.697
C -3.566 2.729 -3.096
C 3.018 -3.070 2.404
H 3.162 -5.032 -0.351
C 0.428 -0.235 0.859
S -2.213 1.545 -3.001
N 0.776 -1.223 0.090
C 2.874 -4.201 0.278
C -3.057 1.583 -0.382
H 1.622 -3.296 -1.205
C -0.872 0.538 -0.936
H 4.646 -4.981 3.355
SMILES: CO[C@](COc1ccc2cc(S)ccc2n1)(SC)C(N)=O

19
C4H8F3NO2S
H -0.142 0.580 -2.132
H 0.884 1.412 -1.165
H 2.623 -1.038 -0.788
S 1.234 -0.372 0.983
N 0.530 0.489 -1.384
O 1.902 0.888 1.153
F -2.330 1.334 -1.456
H 3.177 -1.598 0.822
H -1.374 0.273 1.482
C 2.325 -1.481 0.156
C -1.160 0.717 0.510
F -3.389 1.433 0.416
H 1.820 -2.432 0.015
F -2.935 -0.480 -0.468
C -0.083 -0.095 -0.214
H -0.470 -1.085 -0.460
O 0.665 -1.041 2.117
C -2.456 0.753 -0.251
H -0.822 1.741 0.663
SMILES: CS(=O)(=O)[C@H](N)CC(F)(F)F

22
C9H11NS
C -0.549 2.320 -2.489
C 0.135 -0.327 2.097
N 2.108 -1.188 3.175
H -1.916 0.356 0.374
H -3.129 -0.216 -1.754
C 1.792 -1.439 0.807
H -1.589 -0.357 -2.608
H -0.801 0.198 2.214
C 0.930 -0.554 3.209
C -1.406 -0.030 -0.500
C -2.107 0.159 -1.799
H -0.144 1.745 -3.320
S -2.282 1.915 -2.222
C -0.196 -0.592 -0.394
H 0.038 2.139 -1.592
C 2.515 -1.617 1.980
H 0.608 -0.209 4.183
H 2.182 -1.812 -0.131
H -0.509 3.377 -2.737
H 3.468 -2.129 1.957
C 0.565 -0.778 0.846
H 0.285 -0.959 -1.295
SMILES: CSC/C=C/c1ccncc1